# Reaction enthalpies from bond strengths, calculated (isolated molecules, 298.15 K, bond dissociation enthalpies in kJ/mol, machine-learned potential, ±2 kJ/mol)

N#CC1CCCC1O + CCl → C + N#CC1CC(Cl)CC1O: ΔH -27 kJ/mol
  broken: H-C in N#CC1CCCC1O 406, C-Cl in CCl 350
  formed: H-C in C 438, C-Cl in N#CC1CC(Cl)CC1O 345